Hydrolysis of the C(=O)-O bond with O by substituent (computed, gas phase, 298.15 K, ±3 kJ/mol)

substituent	molecule	product	reaction enthalpy (kJ/mol)
dimethylamino	COCOC(=O)C(N)N(C)C	CN(C)C(N)C(=O)O + COCO	4
chloro	COCOC(=O)C(N)Cl	COCO + NC(Cl)C(=O)O	7
hydroxymethyl	COCOC(=O)C(N)CO	COCO + NC(CO)C(=O)O	2
formyl	COCOC(=O)C(N)C=O	COCO + NC(C=O)C(=O)O	-3
methyl	COCOC(=O)C(C)N	CC(N)C(=O)O + COCO	6
carboxy	COCOC(=O)C(N)C(=O)O	COCO + NC(C(=O)O)C(=O)O	-2
hydroxy	COCOC(=O)C(N)O	COCO + NC(O)C(=O)O	3
isopropyl	COCOC(=O)C(N)C(C)C	CC(C)C(N)C(=O)O + COCO	7
methylthio	COCOC(=O)C(N)SC	COCO + CSC(N)C(=O)O	3
tert-butyl	COCOC(=O)C(N)C(C)(C)C	CC(C)(C)C(N)C(=O)O + COCO	5
methoxy	COCOC(=O)C(N)OC	COC(N)C(=O)O + COCO	4
amino	COCOC(=O)C(N)N	COCO + NC(N)C(=O)O	-1
acetyl	COCOC(=O)C(N)C(C)=O	CC(=O)C(N)C(=O)O + COCO	-7
nitro	COCOC(=O)C(N)[N+](=O)[O-]	COCO + NC(C(=O)O)[N+](=O)[O-]	11
fluoro	COCOC(=O)C(N)F	COCO + NC(F)C(=O)O	6
acetamido	COCOC(=O)C(N)NC(C)=O	CC(=O)NC(N)C(=O)O + COCO	-12
phenyl	COCOC(=O)C(N)c1ccccc1	COCO + NC(C(=O)O)c1ccccc1	6
ethynyl	C#CC(N)C(=O)OCOC	C#CC(N)C(=O)O + COCO	7
trifluoromethyl	COCOC(=O)C(N)C(F)(F)F	COCO + NC(C(=O)O)C(F)(F)F	7
bromo	COCOC(=O)C(N)Br	COCO + NC(Br)C(=O)O	8
methylsulfonyl	COCOC(=O)C(N)S(C)(=O)=O	COCO + CS(=O)(=O)C(N)C(=O)O	10
mercapto	COCOC(=O)C(N)S	COCO + NC(S)C(=O)O	1
cyano	COCOC(=O)C(N)C#N	COCO + N#CC(N)C(=O)O	10
aminomethyl	COCOC(=O)C(N)CN	COCO + NCC(N)C(=O)O	-5
H	COCOC(=O)CN	COCO + NCC(=O)O	2
benzyl	COCOC(=O)C(N)Cc1ccccc1	COCO + NC(Cc1ccccc1)C(=O)O	4
vinyl	C=CC(N)C(=O)OCOC	C=CC(N)C(=O)O + COCO	4
cyclopropyl	COCOC(=O)C(N)C1CC1	COCO + NC(C(=O)O)C1CC1	5
carbamoyl	COCOC(=O)C(N)C(N)=O	COCO + NC(=O)C(N)C(=O)O	-9
ethyl	CCC(N)C(=O)OCOC	CCC(N)C(=O)O + COCO	6